Computed electron affinities of radicals (gas phase, 298.15 K, ±0.5 kcal/mol)

{"radical": "[CH2]C(=O)ON1CC(C=C)CC1=O", "anion": "C=CC1CC(=O)N(OC([CH2-])=O)C1", "electron_affinity_kcal_per_mol": 54.0}
{"radical": "C=CC1[CH]C(=O)N(OC(C)=O)C1", "anion": "C=CC1[CH-]C(=O)N(OC(C)=O)C1", "electron_affinity_kcal_per_mol": 55.4}